Computed enthalpies of isomers (isolated molecules, 298.15 K, machine-learned potential, ±0.9 kJ/mol):

C2H4F2S

isomer: relative enthalpy (kJ/mol)
FC(F)CS: 0
FCSCF: 56

C10H15PS

C#CC/C=C\S[C@@H](C=C)P(C)C: 0
C#CC/C=C/S[C@@H](C=C)P(C)C: 2

C2H5FN2

C/N=N/CF: 0
C/N=N\CF: 36